Geometry (calculated, gas phase, Å, at the energy minimum)

**CC(C)(C)C/C=N\CCO, C8H17NO**

Rotational constants (GHz): 2.965, 0.555, 0.533

27
CC(C)(C)C/C=N\CCO C8H17NO
H 0.01 0.56 -2.19
C -0.25 2.80 -0.79
H 2.71 -2.71 1.93
H -1.27 -1.34 -1.36
O 1.68 -4.08 0.86
H -2.78 2.07 -0.24
H 0.50 1.43 1.42
H 0.89 -4.05 0.30
C 1.53 -1.71 0.44
C -0.33 -1.06 -0.89
H 1.56 -0.73 0.92
H 0.97 -2.71 2.25
H 0.81 2.92 -0.58
N 0.26 -1.97 -0.23
C -0.73 1.41 -0.36
H 1.16 0.49 -0.86
H -0.80 3.57 -0.25
H -2.37 1.31 -1.78
H -2.62 0.32 -0.34
C 0.11 0.36 -1.12
C -2.21 1.26 -0.71
H -1.16 1.96 1.68
H -0.41 2.95 -1.86
C 1.73 -2.80 1.47
H -0.81 0.24 1.47
H 2.33 -1.76 -0.30
C -0.54 1.25 1.14

**CC(C)(C)C/C=N\CCc1ccccc1, C14H21N**

Rotational constants (GHz): 0.780, 0.466, 0.360

36
CC(C)(C)C/C=N\CCc1ccccc1 C14H21N
H -0.62 -0.47 3.84
H 1.63 -2.93 -1.49
H 1.65 -0.70 -2.54
H 0.40 1.06 -3.69
H -0.75 1.95 1.05
H 2.11 -0.54 1.28
H -0.74 0.38 0.27
C -0.37 2.03 -1.94
H -1.22 1.92 -1.25
H -0.51 -3.94 -0.76
C -1.69 -2.27 -1.42
H 1.49 -1.29 2.75
N 0.93 1.97 -1.29
H 2.01 1.52 0.32
C -0.47 -0.44 -2.43
H -0.45 3.01 -2.42
H 2.06 1.75 2.48
C 0.35 0.44 2.12
C 1.20 -0.80 1.82
C 0.72 -1.14 -2.23
H -2.60 -0.48 -2.18
H -2.63 -2.71 -1.11
H 0.55 2.32 3.19
H 1.42 0.97 3.92
C -0.46 0.95 -3.02
C 0.70 -2.40 -1.64
H 0.64 -1.51 1.21
C 1.01 1.55 -0.09
H -1.48 -0.71 2.31
H -1.53 0.86 3.12
C -0.50 -2.97 -1.22
C -1.67 -1.02 -2.02
C 1.14 1.43 2.97
H -1.36 1.11 -3.60
C -0.11 1.09 0.81
C -0.89 0.00 2.89

**CC(C)(C)C/C=N/CCl, C7H14ClN**

Rotational constants (GHz): 2.735, 0.588, 0.552

23
CC(C)(C)C/C=N/CCl C7H14ClN
H 1.86 2.25 -1.02
N -0.33 -1.37 1.89
C 0.89 0.29 0.63
Cl -2.43 -2.93 1.61
H 0.64 2.93 0.07
H 0.79 -1.89 0.24
H 1.53 -0.07 -2.01
H 0.31 2.80 -1.66
H 1.97 0.29 0.46
H 0.67 0.91 1.51
H -1.79 1.48 -1.23
H -0.16 -3.42 1.36
C 0.20 0.91 -0.61
C 0.44 -1.10 0.92
H -0.61 -3.07 3.05
H -1.51 1.64 0.51
C -0.71 -2.75 2.02
C 0.46 0.07 -1.85
C 0.79 2.31 -0.81
H -1.76 0.05 -0.20
H -0.00 -0.91 -1.78
C -1.30 1.03 -0.37
H 0.05 0.56 -2.73

**CC(C)(C)C/C=N/CN, C7H16N2**

Rotational constants (GHz): 3.277, 0.716, 0.693

25
CC(C)(C)C/C=N/CN C7H16N2
C -1.83 1.94 -1.05
H -1.94 -0.65 -1.98
C 1.52 -2.03 2.05
H 0.72 2.15 -0.05
C -0.95 -0.19 -1.98
H -0.81 0.31 -2.95
C -0.17 -0.95 0.86
H -2.85 1.55 -1.05
H -1.02 0.92 1.30
H -0.20 -0.98 -1.91
H 1.28 -2.43 3.04
N 0.66 -0.87 1.82
C -1.09 0.17 0.52
H -1.76 2.69 -0.25
H 1.32 -2.82 1.31
H 3.16 -1.31 1.11
C -0.81 0.83 -0.85
H -2.12 -0.21 0.50
H 1.36 0.65 -0.73
H -1.66 2.45 -2.00
C 0.60 1.42 -0.86
H -0.23 -1.86 0.25
H 0.79 1.93 -1.81
N 2.92 -1.70 2.01
H 3.12 -0.99 2.70

**CC(C)(C)C/C=N\CN, C7H16N2**

Rotational constants (GHz): 3.155, 0.777, 0.736

25
CC(C)(C)C/C=N\CN C7H16N2
N -1.76 -1.39 0.48
C 0.57 0.52 -1.48
H -3.98 -1.09 -0.90
H -4.36 -1.18 0.67
H 0.05 -2.14 0.88
H -0.46 0.90 1.03
H -2.22 0.43 -0.47
C 1.99 1.64 0.23
H 0.02 -0.38 -1.76
H 2.51 1.54 1.19
H -0.12 1.36 -1.46
H 0.75 -0.01 1.92
H 3.07 -0.53 -0.93
N -3.98 -0.56 -0.04
H 1.31 0.71 -2.26
C -0.53 -1.23 0.76
H 2.76 -0.97 0.75
H -2.64 0.35 1.24
C 2.29 -0.79 -0.22
H 1.83 -1.72 -0.56
H 2.73 1.89 -0.53
H 1.29 2.47 0.31
C 1.27 0.34 -0.13
C 0.23 0.05 0.97
C -2.62 -0.22 0.31

**CC(C)(C)C/C=N/CO, C7H15NO**

Rotational constants (GHz): 3.306, 0.717, 0.695

24
CC(C)(C)C/C=N/CO C7H15NO
O 2.69 -0.14 2.95
C -0.71 -0.31 -1.02
H 0.90 1.69 0.48
C 0.27 0.94 0.97
H -1.93 -1.21 -2.57
C 1.83 0.94 2.68
H 2.16 -0.81 3.40
C -2.06 -0.61 -1.67
H -0.64 -2.21 0.02
H 0.15 -2.22 -1.56
H 0.25 -0.08 -2.94
N 0.60 0.46 2.09
H -2.71 -1.16 -0.99
C -0.03 -1.63 -0.66
C -0.97 0.51 0.25
C 0.16 0.47 -2.01
H -1.58 -0.07 0.95
H 1.57 1.47 3.60
H 0.94 -1.45 -0.18
H 1.16 0.62 -1.62
H -1.54 1.41 -0.03
H -0.28 1.44 -2.23
H 2.38 1.61 2.02
H -2.57 0.32 -1.95